# Calculated vibrations of C/N=C(/CC(F)(F)F)OC(F)(F)F, C5H5F6NO (isolated molecules, harmonic)

Frequencies (harmonic, cm-1): 24, 46, 56, 73, 85, 121, 165, 246, 260, 287, 341, 404, 431, 466, 523, 541, 548, 580, 621, 642, 716, 764, 818, 865, 928, 966, 1044, 1130, 1134, 1175, 1187, 1208, 1215, 1280, 1296, 1305, 1329, 1401, 1445, 1478, 1501, 1510, 1775, 3050, 3111, 3127, 3142, 3173
Zero-point energy: 296.3 kJ/mol
Entropy at 298.15 K (vibrations below 60 cm^-1 counted as 60): 474.6 J/(mol K)
Rotational constants (GHz): 1.075, 0.602, 0.455